Geometry (calculated, gas phase, Å, at the energy minimum)

C#Cc1cc(SC)nc(C=C)n1, C9H8N2S:

Rotational constants (GHz): 1.027, 0.659, 0.402

20
C9H8N2S
C 3.412 1.288 2.934
C 2.537 0.952 2.176
C 1.516 0.542 1.256
C 1.850 -0.126 0.093
C 0.787 -0.486 -0.746
S 1.160 -1.329 -2.231
C -0.485 -1.541 -2.922
N -0.472 -0.207 -0.447
C -0.688 0.446 0.710
C -2.076 0.768 1.067
C -3.126 0.456 0.304
N 0.241 0.836 1.579
H 4.171 1.589 3.613
H 2.876 -0.355 -0.153
H -1.102 -2.135 -2.256
H -0.340 -2.062 -3.865
H -0.951 -0.576 -3.094
H -2.192 1.288 2.007
H -4.128 0.716 0.608
H -2.989 -0.063 -0.633

C#Cc1nc(OC(C)=O)cc(N(C)C)n1, C10H11N3O2:

Rotational constants (GHz): 0.736, 0.453, 0.287

26
C10H11N3O2
C -1.123 -1.018 4.569
C -0.806 -0.756 3.436
C -0.434 -0.445 2.080
N 0.866 -0.528 1.790
C 1.168 -0.216 0.538
O 2.526 -0.234 0.310
C 3.045 -0.662 -0.879
C 4.539 -0.583 -0.818
O 2.395 -1.052 -1.806
C 0.255 0.164 -0.419
C -1.092 0.182 -0.005
N -2.095 0.476 -0.868
C -3.433 0.737 -0.370
C -1.780 0.951 -2.198
N -1.428 -0.107 1.263
H -1.401 -1.252 5.566
H 4.841 0.437 -0.590
H 4.900 -1.221 -0.015
H 4.955 -0.899 -1.767
H 0.565 0.411 -1.417
H -3.563 1.790 -0.106
H -3.615 0.135 0.511
H -4.150 0.477 -1.146
H -1.312 1.940 -2.183
H -1.116 0.258 -2.711
H -2.704 1.016 -2.765

C=Cc1cc(NC(C)=O)nc(N(C)C)n1, C10H14N4O:

Rotational constants (GHz): 0.826, 0.400, 0.271

29
C10H14N4O
C 2.701 -0.428 -3.124
C 1.460 -0.785 -2.786
C 0.808 -0.372 -1.534
C -0.483 -0.812 -1.267
C -1.019 -0.396 -0.051
N -2.285 -0.750 0.405
C -3.232 -1.538 -0.209
C -4.471 -1.762 0.624
O -3.087 -2.037 -1.304
N -0.363 0.382 0.804
C 0.869 0.768 0.429
N 1.531 1.613 1.270
C 2.942 1.854 1.051
C 1.036 1.803 2.618
N 1.497 0.410 -0.697
H 3.287 0.198 -2.466
H 3.140 -0.758 -4.054
H 0.871 -1.414 -3.440
H -1.034 -1.444 -1.941
H -2.497 -0.369 1.311
H -4.338 -2.673 1.205
H -4.672 -0.940 1.308
H -5.314 -1.902 -0.044
H 3.556 1.001 1.354
H 3.235 2.723 1.636
H 3.126 2.048 0.000
H 1.515 2.684 3.038
H 1.256 0.944 3.261
H -0.037 1.951 2.603